Bonds broken and formed, computed (gas phase, 298.15 K, bond dissociation enthalpies in kcal/mol, machine-learned potential, ±0.6 kcal/mol):

NCC(N)CCc1ccccc1 + water, O → NCC(N)(O)CCc1ccccc1 + hydrogen, [H][H]
Broken: C-H in NCC(N)CCc1ccccc1 91.0, O-H in water, O 118.6
Formed: C-O in NCC(N)(O)CCc1ccccc1 96.4, H-H in hydrogen, [H][H] 104.1
ΔH = 209.6 - 200.5 = 9.1 kcal/mol